# Binding of pairs of molecules (computed, isolated molecules, best geometry found, against the relaxed molecules far apart, ±0.004 eV)

pair	energy gained on contact (eV)	closest contact
NC(=O)NS with CCO	0.349	H···O 1.88 Å
CCP with C=C	0.051	H···H 2.49 Å
CO/C=C/OC with CC	0.051	H···H 2.42 Å
O=C[C@@H](F)CO with CC(N)=O	0.439	H···O 1.75 Å
C[C@@](N)(F)C#N with C1CCOC1	0.410	H···O 1.95 Å
ClCCBr with C=O	0.164	H···O 2.54 Å
CN(C)[C@@H]1CO1 with Oc1ccccc1	0.386	O···H 1.83 Å
N[C@@](O)(F)CCl with O=c1cc[nH]c(=O)[nH]1	0.423	F···H 1.92 Å

18
NC(=O)NS and CCO, energy gained on contact 0.349 eV
N -0.860 -0.897 -2.912
C -0.485 -0.681 -1.619
O -1.180 -0.976 -0.663
N 0.733 -0.056 -1.435
S 1.828 0.341 -2.638
H -1.629 -1.530 -3.025
H -0.167 -0.855 -3.637
H 0.976 0.142 -0.467
H 1.372 1.562 -2.973
C -0.904 0.653 2.302
C 0.305 -0.241 2.156
O 1.333 0.371 1.366
H -1.665 0.160 2.906
H -1.327 0.866 1.324
H -0.640 1.591 2.795
H 0.037 -1.147 1.620
H 0.715 -0.516 3.130
H 1.559 1.212 1.769

16
CCP and C=C, energy gained on contact 0.051 eV
C 1.032 -0.328 1.420
C 1.361 -0.722 -0.015
P 2.402 0.582 -0.821
H 1.939 -0.146 1.996
H 0.466 -1.112 1.922
H 0.435 0.585 1.446
H 0.450 -0.905 -0.582
H 1.946 -1.643 -0.026
H 1.397 1.572 -0.927
H 2.250 0.161 -2.161
C -2.504 -0.089 0.095
C -2.056 0.740 -0.845
H -1.888 -0.373 0.937
H -3.499 -0.507 0.049
H -2.672 1.025 -1.686
H -1.060 1.160 -0.802

22
CO/C=C/OC and CC, energy gained on contact 0.051 eV
C -1.394 -2.590 -0.351
O -1.440 -2.241 -1.719
C -1.072 -0.967 -2.003
C -0.642 -0.045 -1.138
O -0.208 1.168 -1.613
C -0.758 2.254 -0.889
H -1.726 -3.620 -0.284
H -0.377 -2.502 0.037
H -2.057 -1.950 0.235
H -1.129 -0.750 -3.059
H -0.561 -0.196 -0.069
H -0.307 3.159 -1.283
H -0.526 2.170 0.176
H -1.841 2.295 -1.016
C 2.150 0.962 1.186
C 1.359 -0.007 2.055
H 2.101 1.975 1.584
H 3.199 0.677 1.141
H 1.770 0.984 0.166
H 1.386 -1.016 1.644
H 0.313 0.292 2.134
H 1.760 -0.051 3.066